**Bonds broken and formed (calculated, gas phase, 298.15 K, bond dissociation enthalpies in kcal/mol, from a machine-learned potential, ±0.5 kcal/mol)**

NCC(=O)C1CCSC1 + Br -> BrC1CCSC1 + NCC=O
Broken: C-C in NCC(=O)C1CCSC1 80.8, Br-H in Br 87.2
Formed: C-Br in BrC1CCSC1 69.6, C-H in NCC=O 88.9
ΔH = 168.0 - 158.5 = 9.5 kcal/mol